# Bond strengths (computed, isolated molecules, 298.15 K, from a machine-learned potential, ±1.8 kJ/mol)

## CS(=O)CP(C)(C)=O

bond: radicals formed | bond dissociation enthalpy (kJ/mol)
C-S: methyl radical, [CH3] + CP(C)(=O)C[S]=O | 229.5
C-S: C[S]=O + [CH2]P(C)(C)=O | 228.0
C-P: [CH2]S(C)=O + C[P](C)=O | 356.9
C-P: C[P](=O)CS(C)=O + methyl radical, [CH3] | 355.6
C-H: [CH2]S(=O)CP(C)(C)=O + hydrogen atom, [H] | 425.9
C-H: CS(=O)[CH]P(C)(C)=O + hydrogen atom, [H] | 408.1
C-H: [CH2]P(C)(=O)CS(C)=O + hydrogen atom, [H] | 429.7

## CSCP(C)(C)=O

C-S: methyl radical, [CH3] + CP(C)(=O)C[S] | 309.5
C-S: C[S] + [CH2]P(C)(C)=O | 308.7
C-P: [CH2]SC + C[P](C)=O | 326.7
C-P: CSC[P](C)=O + methyl radical, [CH3] | 357.7
C-H: [CH2]SCP(C)(C)=O + hydrogen atom, [H] | 396.9
C-H: CS[CH]P(C)(C)=O + hydrogen atom, [H] | 381.3
C-H: [CH2]P(C)(=O)CSC + hydrogen atom, [H] | 429.7

## C[Si](C)(C)CP(C)(C)=O

C-Si: methyl radical, [CH3] + C[Si](C)CP(C)(C)=O | 387.3
C-Si: C[Si](C)C + [CH2]P(C)(C)=O | 400.0
C-P: [CH2][Si](C)(C)C + C[P](C)=O | 366.5
C-P: C[P](=O)C[Si](C)(C)C + methyl radical, [CH3] | 359.6
C-H: [CH2][Si](C)(C)CP(C)(C)=O + hydrogen atom, [H] | 423.9
C-H: C[Si](C)(C)[CH]P(C)(C)=O + hydrogen atom, [H] | 414.3
C-H: [CH2]P(C)(=O)C[Si](C)(C)C + hydrogen atom, [H] | 430.7

## Cc1ccc(CP(C)(C)=O)cc1

C-C: methyl radical, [CH3] + CP(C)(=O)Cc1cc[c]cc1 | 432.7
C-C: Cc1cc[c]cc1 + [CH2]P(C)(C)=O | 437.1
C-P: [CH2]c1ccc(C)cc1 + C[P](C)=O | 310.1
C-P: Cc1ccc(C[P](C)=O)cc1 + methyl radical, [CH3] | 360.0
C-H: [CH2]c1ccc(CP(C)(C)=O)cc1 + hydrogen atom, [H] | 373.8
C-H: Cc1[c]cc(CP(C)(C)=O)cc1 + hydrogen atom, [H] | 470.9
C-H: Cc1c[c]c(CP(C)(C)=O)cc1 + hydrogen atom, [H] | 470.6
C-H: Cc1ccc([CH]P(C)(C)=O)cc1 + hydrogen atom, [H] | 371.7
C-H: [CH2]P(C)(=O)Cc1ccc(C)cc1 + hydrogen atom, [H] | 430.7

## C=C(C)CS

C-C: C=[C]CS + methyl radical, [CH3] | 415.5
C-C: C=[C]C + [CH2]S | 388.2
C-S: [CH2]C(=C)C + sulfanyl radical, [SH] | 259.6
C-H: [CH]=C(C)CS + hydrogen atom, [H] | 469.6
C-H: [CH2]C(=C)CS + hydrogen atom, [H] | 374.8
C-H: C=C(C)[CH]S + hydrogen atom, [H] | 351.3
S-H: C=C(C)C[S] + hydrogen atom, [H] | 365.8

## CC(C)(C)CS

C-C: methyl radical, [CH3] + C[C](C)CS | 358.5
C-C: tert-butyl radical, C[C](C)C + [CH2]S | 339.2
C-S: [CH2]C(C)(C)C + sulfanyl radical, [SH] | 316.1
C-H: [CH2]C(C)(C)CS + hydrogen atom, [H] | 427.8
C-H: CC(C)(C)[CH]S + hydrogen atom, [H] | 397.2
S-H: CC(C)(C)C[S] + hydrogen atom, [H] | 361.8

## CN(C)CS

C-N: methyl radical, [CH3] + C[N]CS | 335.9
C-N: C[N]C + [CH2]S | 315.7
C-S: [CH2]N(C)C + sulfanyl radical, [SH] | 287.0
C-H: [CH2]N(C)CS + hydrogen atom, [H] | 391.1
C-H: CN(C)[CH]S + hydrogen atom, [H] | 382.2
S-H: CN(C)C[S] + hydrogen atom, [H] | 364.3

## CP(C)CS

C-P: methyl radical, [CH3] + C[P]CS | 310.5
C-P: C[P]C + [CH2]S | 281.1
C-S: [CH2]P(C)C + sulfanyl radical, [SH] | 292.6
C-H: [CH2]P(C)CS + hydrogen atom, [H] | 406.1
C-H: CP(C)[CH]S + hydrogen atom, [H] | 378.5
S-H: CP(C)C[S] + hydrogen atom, [H] | 359.7